## Conformers (calculated, gas phase, atoms numbered as in the SMILES, hydrogens last, ±0.004 eV)

### C1CCSSCC1

conformer,shape,energy above the lowest (eV)
1,differs in other angles,0.000
2,differs in other angles,0.059
3,differs in other angles,0.198

17
C1CCSSCC1 conformer 1, 0.000 eV
C 0.92 0.41 -0.51
C 0.62 0.78 0.95
C -0.70 1.49 1.20
S -2.16 0.69 0.44
S -1.76 -1.29 0.53
C -0.75 -1.52 -0.96
C 0.70 -1.07 -0.85
H 1.96 0.64 -0.72
H 0.32 1.04 -1.18
H 0.65 -0.13 1.57
H 1.40 1.44 1.34
H -0.69 2.48 0.75
H -0.88 1.60 2.27
H -0.79 -2.59 -1.16
H -1.26 -1.01 -1.77
H 1.18 -1.28 -1.80
H 1.21 -1.68 -0.10

17
C1CCSSCC1 conformer 2, 0.059 eV
C -0.46 0.87 0.63
C -1.32 -0.00 -0.29
C -0.88 0.00 -1.76
S 0.59 -0.98 -2.14
S 2.04 -0.13 -1.00
C 1.57 -0.75 0.64
C 0.63 0.17 1.43
H -1.11 1.37 1.35
H -0.01 1.67 0.03
H -1.36 -1.03 0.07
H -2.35 0.38 -0.27
H -1.65 -0.45 -2.39
H -0.72 1.02 -2.10
H 2.50 -0.90 1.19
H 1.13 -1.73 0.47
H 1.23 0.93 1.93
H 0.18 -0.43 2.22

17
C1CCSSCC1 conformer 3, 0.198 eV
C 0.27 0.90 -0.88
C 1.07 0.82 0.42
C 1.47 -0.57 0.91
S 0.29 -1.24 2.13
S -1.23 -1.92 0.97
C -1.77 -0.43 0.07
C -0.86 -0.11 -1.12
H -0.15 1.91 -0.93
H 0.95 0.82 -1.72
H 0.52 1.31 1.23
H 1.98 1.41 0.28
H 1.59 -1.30 0.10
H 2.41 -0.53 1.46
H -1.86 0.39 0.78
H -2.77 -0.69 -0.28
H -0.44 -1.05 -1.48
H -1.47 0.28 -1.93

### C1CCc2c(nnc3c2SC3)C1

conformer,shape,energy above the lowest (eV)
1,differs in other angles,0.000
2,differs in other angles,0.132

### C1CCc2nnc(CN[C@H]3C[C@H]4SCC[C@H]4CN3)nc2CC1

conformer,shape,energy above the lowest (eV)
1,N6-C7-C8-N9 37°; C7-C8-N9-C10 81°; C8-N9-C10-C11 -48°; N9 on C10 equatorial; S13 on C12 equatorial; C15 on C16 axial,0.000
2,N6-C7-C8-N9 -75°; C7-C8-N9-C10 -175°; C8-N9-C10-C11 174°; N9 on C10 equatorial; S13 on C12 equatorial; C15 on C16 axial,0.061
3,N6-C7-C8-N9 -48°; C7-C8-N9-C10 -180°; C8-N9-C10-C11 -50°; N9 on C10 equatorial; S13 on C12 equatorial; C15 on C16 axial,0.069
4,N6-C7-C8-N9 -123°; C7-C8-N9-C10 -176°; C8-N9-C10-C11 83°; N9 on C10 axial; S13 on C12 axial; C15 on C16 equatorial,0.069
5,N6-C7-C8-N9 -73°; C7-C8-N9-C10 -171°; C8-N9-C10-C11 -49°; N9 on C10 equatorial; S13 on C12 equatorial; C15 on C16 axial,0.080

### C1CCc2nnc(CN[C@H]3C[C@H]4SCC[C@@H]4CN3)nc2CC1

conformer,shape,energy above the lowest (eV)
1,N6-C7-C8-N9 -113°; C7-C8-N9-C10 54°; C8-N9-C10-C11 61°; N9 on C10 equatorial; S13 on C12 equatorial; C15 on C16 equatorial,0.000
2,N6-C7-C8-N9 -125°; C7-C8-N9-C10 53°; C8-N9-C10-C11 59°; N9 on C10 equatorial; S13 on C12 equatorial; C15 on C16 equatorial,0.001
3,N6-C7-C8-N9 -127°; C7-C8-N9-C10 53°; C8-N9-C10-C11 60°; N9 on C10 equatorial; S13 on C12 equatorial; C15 on C16 equatorial,0.003
4,N6-C7-C8-N9 -27°; C7-C8-N9-C10 159°; C8-N9-C10-C11 63°; N9 on C10 equatorial; S13 on C12 equatorial; C15 on C16 equatorial,0.051
5,N6-C7-C8-N9 -18°; C7-C8-N9-C10 -70°; C8-N9-C10-C11 160°; N9 on C10 equatorial; S13 on C12 equatorial; C15 on C16 equatorial,0.099